# Computed deprotonation enthalpies (gas phase, 298.15 K, ±2 kJ/mol)

## CCOC1CC(CCO)NCC1Cl

ion formed: atom | deprotonation enthalpy (kJ/mol)
CCOC1CC(CC[O-])NCC1Cl: O | 1529.7
CCOC1CC(CCO)[N-]CC1Cl: N | 1551.2

## CCOC1CC(NC(=O)n2ncnn2)C(F)CN1

CCOC1CC([N-]C(=O)n2ncnn2)C(F)CN1: N | 1401.8
CCOC1CC(NC(=O)n2ncnn2)C(F)C[N-]1: N | 1524.8

## CCOC1CC1C=O

CCOC1C[C-]1C=O: C | 1555.4

## CCOC1CC1N

CCOC1CC1[NH-]: N | 1632.5